Enthalpies of homolysis, computed (isolated molecules, 298.15 K, ±2 kJ/mol)

**C#Cc1ccccc1C**

{"bond": "C-C", "radicals_formed": "[C]#C + Cc1[c]cccc1", "enthalpy_of_homolysis_kj_per_mol": 587}
{"bond": "C-H", "radicals_formed": "[C]#Cc1ccccc1C + [H]", "enthalpy_of_homolysis_kj_per_mol": 544}
{"bond": "C-H", "radicals_formed": "C#Cc1[c]cccc1C + [H]", "enthalpy_of_homolysis_kj_per_mol": 476}
{"bond": "C-H", "radicals_formed": "C#Cc1c[c]ccc1C + [H]", "enthalpy_of_homolysis_kj_per_mol": 473}
{"bond": "C-H", "radicals_formed": "C#Cc1cc[c]cc1C + [H]", "enthalpy_of_homolysis_kj_per_mol": 472}
{"bond": "C-H", "radicals_formed": "C#Cc1ccc[c]c1C + [H]", "enthalpy_of_homolysis_kj_per_mol": 472}
{"bond": "C-C", "radicals_formed": "C#Cc1[c]cccc1 + [CH3]", "enthalpy_of_homolysis_kj_per_mol": 441}
{"bond": "C-H", "radicals_formed": "C#Cc1ccccc1[CH2] + [H]", "enthalpy_of_homolysis_kj_per_mol": 374}

**C#Cc1ccccc1C#C**

{"bond": "C-C", "radicals_formed": "[C]#C + C#Cc1[c]cccc1", "enthalpy_of_homolysis_kj_per_mol": 587}
{"bond": "C-H", "radicals_formed": "[C]#Cc1ccccc1C#C + [H]", "enthalpy_of_homolysis_kj_per_mol": 549}
{"bond": "C-H", "radicals_formed": "C#Cc1[c]cccc1C#C + [H]", "enthalpy_of_homolysis_kj_per_mol": 477}
{"bond": "C-H", "radicals_formed": "C#Cc1c[c]ccc1C#C + [H]", "enthalpy_of_homolysis_kj_per_mol": 474}

**C#Cc1ccccc1C(=O)OC**

{"bond": "C-C", "radicals_formed": "[C]#C + COC(=O)c1[c]cccc1", "enthalpy_of_homolysis_kj_per_mol": 571}
{"bond": "C-H", "radicals_formed": "[C]#Cc1ccccc1C(=O)OC + [H]", "enthalpy_of_homolysis_kj_per_mol": 549}
{"bond": "C-H", "radicals_formed": "C#Cc1[c]cccc1C(=O)OC + [H]", "enthalpy_of_homolysis_kj_per_mol": 477}
{"bond": "C-H", "radicals_formed": "C#Cc1ccc[c]c1C(=O)OC + [H]", "enthalpy_of_homolysis_kj_per_mol": 475}
{"bond": "C-H", "radicals_formed": "C#Cc1cc[c]cc1C(=O)OC + [H]", "enthalpy_of_homolysis_kj_per_mol": 474}
{"bond": "C-H", "radicals_formed": "C#Cc1c[c]ccc1C(=O)OC + [H]", "enthalpy_of_homolysis_kj_per_mol": 473}
{"bond": "C-C", "radicals_formed": "C#Cc1[c]cccc1 + CO[C]=O", "enthalpy_of_homolysis_kj_per_mol": 439}
{"bond": "C-H", "radicals_formed": "C#Cc1ccccc1C(=O)O[CH2] + [H]", "enthalpy_of_homolysis_kj_per_mol": 415}
{"bond": "C-O", "radicals_formed": "C#Cc1ccccc1[C]=O + C[O]", "enthalpy_of_homolysis_kj_per_mol": 411}
{"bond": "C-O", "radicals_formed": "C#Cc1ccccc1C([O])=O + [CH3]", "enthalpy_of_homolysis_kj_per_mol": 358}

**C#Cc1ccccc1C(C)(C)C**

{"bond": "C-C", "radicals_formed": "[C]#C + CC(C)(C)c1[c]cccc1", "enthalpy_of_homolysis_kj_per_mol": 571}
{"bond": "C-H", "radicals_formed": "[C]#Cc1ccccc1C(C)(C)C + [H]", "enthalpy_of_homolysis_kj_per_mol": 542}
{"bond": "C-H", "radicals_formed": "C#Cc1[c]cccc1C(C)(C)C + [H]", "enthalpy_of_homolysis_kj_per_mol": 474}
{"bond": "C-H", "radicals_formed": "C#Cc1c[c]ccc1C(C)(C)C + [H]", "enthalpy_of_homolysis_kj_per_mol": 474}
{"bond": "C-H", "radicals_formed": "C#Cc1cc[c]cc1C(C)(C)C + [H]", "enthalpy_of_homolysis_kj_per_mol": 471}
{"bond": "C-H", "radicals_formed": "C#Cc1ccc[c]c1C(C)(C)C + [H]", "enthalpy_of_homolysis_kj_per_mol": 463}
{"bond": "C-H", "radicals_formed": "C#Cc1ccccc1C([CH2])(C)C + [H]", "enthalpy_of_homolysis_kj_per_mol": 424}
{"bond": "C-C", "radicals_formed": "C#Cc1[c]cccc1 + C[C](C)C", "enthalpy_of_homolysis_kj_per_mol": 408}
{"bond": "C-C", "radicals_formed": "C#Cc1ccccc1[C](C)C + [CH3]", "enthalpy_of_homolysis_kj_per_mol": 349}

**C#Cc1ccccc1C(C)=O**

{"bond": "C-C", "radicals_formed": "[C]#C + CC(=O)c1[c]cccc1", "enthalpy_of_homolysis_kj_per_mol": 567}
{"bond": "C-H", "radicals_formed": "[C]#Cc1ccccc1C(C)=O + [H]", "enthalpy_of_homolysis_kj_per_mol": 548}
{"bond": "C-H", "radicals_formed": "C#Cc1[c]cccc1C(C)=O + [H]", "enthalpy_of_homolysis_kj_per_mol": 477}
{"bond": "C-H", "radicals_formed": "C#Cc1c[c]ccc1C(C)=O + [H]", "enthalpy_of_homolysis_kj_per_mol": 473}
{"bond": "C-H", "radicals_formed": "C#Cc1cc[c]cc1C(C)=O + [H]", "enthalpy_of_homolysis_kj_per_mol": 473}
{"bond": "C-H", "radicals_formed": "C#Cc1ccc[c]c1C(C)=O + [H]", "enthalpy_of_homolysis_kj_per_mol": 472}
{"bond": "C-C", "radicals_formed": "C#Cc1[c]cccc1 + C[C]=O", "enthalpy_of_homolysis_kj_per_mol": 401}
{"bond": "C-H", "radicals_formed": "C#Cc1ccccc1C([CH2])=O + [H]", "enthalpy_of_homolysis_kj_per_mol": 398}
{"bond": "C-C", "radicals_formed": "C#Cc1ccccc1[C]=O + [CH3]", "enthalpy_of_homolysis_kj_per_mol": 349}

**C#Cc1ccccc1C(F)(F)F**

{"bond": "C-C", "radicals_formed": "[C]#C + FC(F)(F)c1[c]cccc1", "enthalpy_of_homolysis_kj_per_mol": 581}
{"bond": "C-H", "radicals_formed": "[C]#Cc1ccccc1C(F)(F)F + [H]", "enthalpy_of_homolysis_kj_per_mol": 554}
{"bond": "C-F", "radicals_formed": "C#Cc1ccccc1[C](F)F + [F]", "enthalpy_of_homolysis_kj_per_mol": 496}
{"bond": "C-H", "radicals_formed": "C#Cc1[c]cccc1C(F)(F)F + [H]", "enthalpy_of_homolysis_kj_per_mol": 479}
{"bond": "C-H", "radicals_formed": "C#Cc1ccc[c]c1C(F)(F)F + [H]", "enthalpy_of_homolysis_kj_per_mol": 478}
{"bond": "C-H", "radicals_formed": "C#Cc1cc[c]cc1C(F)(F)F + [H]", "enthalpy_of_homolysis_kj_per_mol": 475}
{"bond": "C-H", "radicals_formed": "C#Cc1c[c]ccc1C(F)(F)F + [H]", "enthalpy_of_homolysis_kj_per_mol": 474}
{"bond": "C-C", "radicals_formed": "C#Cc1[c]cccc1 + F[C](F)F", "enthalpy_of_homolysis_kj_per_mol": 458}

**C#Cc1ccccc1C(N)=O**

{"bond": "C-C", "radicals_formed": "[C]#C + NC(=O)c1[c]cccc1", "enthalpy_of_homolysis_kj_per_mol": 573}
{"bond": "C-H", "radicals_formed": "[C]#Cc1ccccc1C(N)=O + [H]", "enthalpy_of_homolysis_kj_per_mol": 544}
{"bond": "C-H", "radicals_formed": "C#Cc1ccc[c]c1C(N)=O + [H]", "enthalpy_of_homolysis_kj_per_mol": 481}
{"bond": "C-H", "radicals_formed": "C#Cc1[c]cccc1C(N)=O + [H]", "enthalpy_of_homolysis_kj_per_mol": 477}
{"bond": "C-H", "radicals_formed": "C#Cc1c[c]ccc1C(N)=O + [H]", "enthalpy_of_homolysis_kj_per_mol": 474}
{"bond": "C-H", "radicals_formed": "C#Cc1cc[c]cc1C(N)=O + [H]", "enthalpy_of_homolysis_kj_per_mol": 473}
{"bond": "N-H", "radicals_formed": "C#Cc1ccccc1C([NH])=O + [H]", "enthalpy_of_homolysis_kj_per_mol": 470}
{"bond": "C-C", "radicals_formed": "C#Cc1[c]cccc1 + N[C]=O", "enthalpy_of_homolysis_kj_per_mol": 422}
{"bond": "C-N", "radicals_formed": "C#Cc1ccccc1[C]=O + [NH2]", "enthalpy_of_homolysis_kj_per_mol": 414}

**C#Cc1ccccc1C1CC1**

{"bond": "C-C", "radicals_formed": "[C]#C + [c]1ccccc1C1CC1", "enthalpy_of_homolysis_kj_per_mol": 581}
{"bond": "C-H", "radicals_formed": "[C]#Cc1ccccc1C1CC1 + [H]", "enthalpy_of_homolysis_kj_per_mol": 539}
{"bond": "C-H", "radicals_formed": "C#Cc1[c]cccc1C1CC1 + [H]", "enthalpy_of_homolysis_kj_per_mol": 476}
{"bond": "C-C", "radicals_formed": "C#Cc1[c]cccc1 + [CH]1CC1", "enthalpy_of_homolysis_kj_per_mol": 475}
{"bond": "C-H", "radicals_formed": "C#Cc1c[c]ccc1C1CC1 + [H]", "enthalpy_of_homolysis_kj_per_mol": 473}
{"bond": "C-H", "radicals_formed": "C#Cc1cc[c]cc1C1CC1 + [H]", "enthalpy_of_homolysis_kj_per_mol": 471}
{"bond": "C-H", "radicals_formed": "C#Cc1ccc[c]c1C1CC1 + [H]", "enthalpy_of_homolysis_kj_per_mol": 467}
{"bond": "C-H", "radicals_formed": "C#Cc1ccccc1C1[CH]C1 + [H]", "enthalpy_of_homolysis_kj_per_mol": 450}
{"bond": "C-H", "radicals_formed": "C#Cc1ccccc1[C]1CC1 + [H]", "enthalpy_of_homolysis_kj_per_mol": 404}